**Reaction energies (computed, isolated molecules, 298.15 K, ±0.04 eV)**

reaction,type,ΔH (eV),Gibbs energy of reaction (eV)
C[Si](C)(C)CNC(=O)CCc1ccccc1 + C → CCCc1ccccc1 + C[Si](C)(C)CNC=O,exchange of groups with methane,0.488,0.310
C[Si](C)(C)CNC(=O)CCc1ccccc1 + ClCl → C[Si](C)(C)CNC(=O)CCc1cccc(Cl)c1 + Cl,chlorination of the aromatic ring,-1.303,-1.260
C[Si](C)(C)CNC(=O)CCc1ccccc1 + ClCl → C[Si](C)(C)CNC(=O)CCc1ccc(Cl)cc1 + Cl,chlorination of the aromatic ring,-1.296,-1.258
C[Si](C)(C)CNC(=O)CCc1ccccc1 + O → C[Si](C)(C)CN + O=C(O)CCc1ccccc1,hydrolysis of the C(=O)-N bond,0.412,0.292
C[Si](C)(C)CNC(=O)CCc1ccccc1 + C → CC(=O)NC[Si](C)(C)C + CCc1ccccc1,exchange of groups with methane,0.239,0.043
C[Si](C)(C)CNC(=O)CCc1ccccc1 + ClCl → C[Si](C)(C)C(Cl)NC(=O)CCc1ccccc1 + Cl,chlorination of a saturated carbon,-1.358,-1.328
C[Si](C)(C)CNC(=O)CCc1ccccc1 + O[N+](=O)[O-] → C[Si](C)(C)CNC(=O)CCc1cccc([N+](=O)[O-])c1 + O,nitration of the aromatic ring with nitric acid,-1.304,-1.233
C[Si](C)(C)CNC(=O)CCc1ccccc1 + O[N+](=O)[O-] → C[Si](C)(C)CNC(=O)CCc1ccc([N+](=O)[O-])cc1 + O,nitration of the aromatic ring with nitric acid,-1.300,-1.235
C[Si](C)(C)CNC(=O)CF + ClCl → C[Si](C)(C)C(Cl)NC(=O)CF + Cl,chlorination of a saturated carbon,-1.335,-1.307
C[Si](C)(C)CNC(=O)CF + C → CCF + C[Si](C)(C)CNC=O,exchange of groups with methane,0.313,0.210
C[Si](C)(C)CNC(=O)CF + ClCl → C[Si](C)(CCl)CNC(=O)CF + Cl,chlorination of a saturated carbon,-1.126,-1.088
C[Si](C)(C)CNC(=O)CF + C → CC(=O)NC[Si](C)(C)C + CF,exchange of groups with methane,0.217,0.126
C[Si](C)(C)CNC(=O)CF + O → C[Si](C)(C)CN + O=C(O)CF,hydrolysis of the C(=O)-N bond,0.519,0.438